Geometry (calculated, isolated molecules, Å, at the energy minimum)

Nc1ccc(-c2ncccn2)cc1, C10H9N3:

Rotational constants (GHz): 2.946, 0.421, 0.369

22
Nc1ccc(-c2ncccn2)cc1
C 2.4250 -0.6270 0.0125
H -1.2118 -1.5579 -0.8562
N -2.2616 0.5211 -0.0914
C -1.6737 2.9251 1.0262
C 1.3987 0.2661 0.2689
C 2.1553 -1.8735 -0.5590
C -0.1914 -1.3016 -0.6139
H 2.9201 -3.7169 -0.9304
C -2.9962 2.6364 0.7253
H 3.4465 -0.3605 0.2519
H -1.3952 3.8713 1.4731
H -4.2362 1.0822 -0.1083
C -3.2338 1.3937 0.1575
H 4.0226 -2.6302 -0.3132
H -3.7929 3.3367 0.9222
H 0.6110 -3.1561 -1.3234
C 0.0748 -0.0567 -0.0390
H 1.6117 1.2269 0.7127
N -0.6815 2.0722 0.7890
C 0.8324 -2.1972 -0.8725
N 3.1916 -2.7505 -0.8666
C -1.0153 0.8965 0.2345

OCC[C@@H]1C=CCC[C@H]1Oc1ccccc1, C14H18O2:

Rotational constants (GHz): 0.811, 0.369, 0.280

34
OCC[C@@H]1C=CCC[C@H]1Oc1ccccc1
C -2.5561 -0.1372 3.2788
C -0.2153 0.1584 3.7121
H 1.5941 -1.8884 -1.7498
H -0.6621 0.0754 -2.3545
H -0.4126 2.2228 -0.9474
C -1.5147 0.0425 4.1854
H 2.5679 2.0989 -0.2780
H -3.0958 -0.3288 1.1989
H -0.7275 -2.1159 0.0184
O -0.4285 -2.9185 -0.4189
H 2.7176 2.2444 -2.9435
H 1.2328 -0.1668 -0.0251
C -0.4136 -2.6316 -1.8030
C 0.6451 -1.6215 -2.2224
H -3.5735 -0.2276 3.6317
C -0.9918 -0.0769 1.4505
H -0.2044 -3.5796 -2.2966
H -1.7153 0.0909 5.2453
C 1.7368 2.3386 -0.9486
H 1.0773 0.1841 2.0039
H -1.4000 -2.2946 -2.1415
H 0.3038 2.1054 0.6561
H 0.6036 0.2940 4.4045
C 0.3666 0.2953 -0.5110
C 0.3455 -0.1350 -1.9747
C 1.9895 1.7575 -2.3068
C 0.0580 0.0977 2.3472
C 1.3412 0.6842 -2.7613
H 1.5523 0.3278 -3.7631
H 1.7025 3.4271 -1.0105
H 0.7885 -1.7398 -3.3004
C -2.2996 -0.1948 1.9172
O -0.8398 -0.1966 0.0916
C 0.4273 1.8085 -0.3845

CCOc1nn[nH]c1C(F)(F)F, C5H6F3N3O:

Rotational constants (GHz): 1.379, 0.681, 0.498

18
CCOc1nn[nH]c1C(F)(F)F
N -1.2472 -0.3068 -1.3862
H 3.2859 0.2278 -0.5788
H 3.2481 1.2831 -1.9961
O 0.7046 0.2320 -0.1427
C -0.5568 -0.1789 -0.2316
H 1.3226 -0.3175 -2.0365
H 2.7094 1.8914 -0.4263
C 1.3309 0.5637 -1.3960
H -3.3876 -1.1929 0.6338
N -2.5341 -0.8728 0.2093
F -0.1858 -1.4171 2.6352
C -1.3709 -0.5409 0.8191
H 0.7466 1.3423 -1.8849
F -0.8744 0.6072 2.7942
N -2.4582 -0.7328 -1.1058
F -2.2932 -1.0179 2.8839
C 2.7296 1.0192 -1.0762
C -1.1696 -0.5891 2.2856

C=C(/C=C\c1ccc(C)cc1)OC(F)(F)F, C12H11F3O:

Rotational constants (GHz): 0.858, 0.367, 0.288

27
C=C(/C=C\c1ccc(C)cc1)OC(F)(F)F
C -1.7800 0.3199 -2.2133
C 0.1277 0.9133 -0.2950
C 0.3882 -0.1030 -1.2190
H 4.0753 -1.2890 1.8508
H 2.0598 -1.0279 -2.2300
C 0.2445 -0.9888 2.6653
C 2.1049 -1.2707 1.2148
H -3.9699 1.7602 -0.4247
H 2.8261 -1.3336 3.2174
C 1.6612 -0.8364 -1.2399
C -3.3599 2.0519 -1.2801
H -3.9267 1.8402 -2.1844
H -1.2516 2.3907 0.3995
C -1.0722 1.6063 -0.3247
C 2.4125 -1.2722 -0.2138
F -1.0707 -0.9534 2.5611
H -3.2027 3.1281 -1.2187
O 0.7357 -1.3056 1.4544
C -0.5732 -0.3697 -2.1942
H -2.5171 0.0861 -2.9704
C -2.0519 1.3135 -1.2764
F 0.5595 -1.8846 3.6044
H 3.3737 -1.7099 -0.4479
C 3.0436 -1.3045 2.1638
F 0.6650 0.2006 3.0970
H 0.8772 1.1712 0.4407
H -0.3790 -1.1329 -2.9367

COc1ccc([C@@H](O)C(=O)CS(C)(=O)=O)cc1, C11H14O5S:

Rotational constants (GHz): 1.133, 0.181, 0.175

31
COc1ccc([C@@H](O)C(=O)CS(C)(=O)=O)cc1
H 0.7516 0.5276 -1.9894
H 0.3739 -2.1136 -0.5661
C -0.2640 -1.7153 0.2087
C 1.0453 1.4691 -0.0451
H 1.6368 4.3386 -2.4041
O 2.1791 -0.6663 -0.3119
H -1.7477 -3.2378 -0.0408
O 3.4875 1.4820 -1.5815
H 3.4023 4.1940 -2.1577
H -3.1587 -4.3718 1.3585
H 0.0833 2.1880 -1.8396
C -1.4673 -2.3554 0.5126
C 0.8894 1.5162 -1.5549
C -3.8781 -3.5631 1.2203
H 1.9753 0.3516 1.4886
C 1.4270 0.1260 0.5699
C -2.2792 -1.8500 1.5215
O 0.8716 2.4588 0.6287
C -0.6902 -0.0855 1.9185
C -1.8844 -0.7077 2.2249
H -4.8287 -3.8438 1.6602
C 0.1359 -0.5866 0.9067
H 2.2853 3.9300 -0.7803
H -4.0118 -3.3745 0.1538
H -0.3918 0.8003 2.4641
H -2.5280 -0.3328 3.0075
S 2.4015 2.1234 -2.2820
O 2.3040 1.9992 -3.7026
C 2.4232 3.8310 -1.8535
H 2.9225 -0.1391 -0.6342
O -3.4656 -2.3924 1.8991